Isomers (calculated, isolated molecules, 298.15 K)

C12H16N2O2 (±1.1 kJ/mol):

isomer: ΔH relative to the lowest isomer listed (kJ/mol)
- CC(C)(C)[N@]1C[C@H]1c1ccc([N+](=O)[O-])cc1: 0
- CC(C)(C)[N@]1C[C@@H]1c1ccc([N+](=O)[O-])cc1: 28

C6H15BO2S (±1.9 kJ/mol):

- CC(C)(C)CSCB(O)O: 0
- CC(C)(C)BCS(C)(=O)=O: 387
- CC(C)(C)CBS(C)(=O)=O: 396

C7H15ClN2 (±0.8 kJ/mol):

- NC[C@H]1CCN[C@H](Cl)CC1: 0
- NC[C@H]1CCN[C@@H](Cl)CC1: 12

C7H9N3O (±0.9 kJ/mol):

- O/N=C\NCc1ccccn1: 0
- O/N=C/NCc1ccccn1: 6

C13H15FO (±1 kJ/mol):

- Cc1ccc([C@H]2CC[C@@H](CF)C2=O)cc1: 0
- Cc1ccc([C@H]2CC[C@H](CF)C2=O)cc1: 0

C5H7FN2 (±1.5 kJ/mol):

- N#CN1CC[C@H](F)C1: 0
- CNc1ccc(F)[nH]1: 6